Calculated interaction energies (gas phase, molecules kept rigid in the shapes that they have in contact, zero with the same shapes far apart, ±0.1 kcal/mol):

**C=C[C@@H](O)CC and c1ccccc1 (benzene), H···C**

distance (Å)  interaction energy (kcal/mol)
2.14          -2.4
2.34          -4.2
2.54          -4.6
2.74          -4.3
2.94          -3.9
3.24          -3.0
3.54          -2.3
4.04          -1.4
4.54          -0.9
5.54          -0.4
6.54          -0.2
8.54          0.0

**FC(F)/C=C/P and Cc1ccccc1 (toluene), P···C**

distance (Å)  interaction energy (kcal/mol)
3.24          -3.1
3.44          -5.1
3.64          -5.5
3.84          -5.3
4.04          -4.7
4.34          -3.7
4.64          -2.9
5.14          -1.8
5.64          -1.1
6.64          -0.5
7.64          -0.3
9.64          -0.1

**CC(=O)C[SiH3] and CO (methanol), O···H**

distance (Å)  interaction energy (kcal/mol)
1.50          -3.3
1.70          -7.4
1.90          -8.2
2.10          -7.8
2.30          -6.8
2.60          -5.3
2.90          -3.9
3.40          -2.4
3.90          -1.5
4.90          -0.6
5.90          -0.3
7.90          -0.1

**O=[N+]([O-])/C=C/Br and CO (methanol), H···O**

distance (Å)  interaction energy (kcal/mol)
1.67          -2.9
1.87          -5.6
2.07          -6.2
2.27          -5.9
2.47          -5.2
2.77          -4.0
3.07          -3.0
3.57          -1.9
4.07          -1.2
5.07          -0.5
6.07          -0.3
8.07          -0.1

**C[C@@H](Cl)C(F)F and C#N (hydrogen cyanide), Cl···C**

distance (Å)  interaction energy (kcal/mol)
3.02          -1.7
3.22          -3.2
3.42          -3.5
3.62          -3.3
3.82          -2.9
4.12          -2.3
4.42          -1.7
4.92          -1.1
5.42          -0.7
6.42          -0.3
7.42          -0.2
9.42          0.0

**CC#CCN and C=O (formaldehyde), C···C**

distance (Å)  interaction energy (kcal/mol)
2.69          -1.6
2.89          -3.7
3.09          -4.1
3.29          -3.9
3.49          -3.3
3.79          -2.5
4.09          -1.8
4.59          -1.0
5.09          -0.5
6.09          -0.1
7.09          0.0
9.09          0.0